# Heats of reaction, calculated (gas phase, 298.15 K, machine-learned potential, ±3 kJ/mol)

reaction	reaction enthalpy (kJ/mol)
COOc1ccc(S)cc1 + ClCl ⇌ Sc1ccc(OOCCl)cc1 + Cl	-126.4
COOc1ccc(S)cc1 + ClCl ⇌ COOc1ccc(S)cc1Cl + Cl	-112.2
COOc1ccc(S)cc1 + O[N+](=O)[O-] ⇌ COOc1ccc(S)cc1[N+](=O)[O-] + O	-102.5
COOc1ccc(S)cc1 + O[N+](=O)[O-] ⇌ COOc1ccc(S)c([N+](=O)[O-])c1 + O	-114.0
COOc1ccc(S)cc1 + [H][H] ⇌ CO + Oc1ccc(S)cc1	-295.9
COOc1ccc(S)cc1 + ClCl ⇌ COOc1ccc(S)c(Cl)c1 + Cl	-122.1